# Bonds broken and formed (calculated, isolated molecules, 298.15 K, bond dissociation enthalpies in kJ/mol, ±1.9 kJ/mol)

COC=CN(C)C + S (hydrogen sulfide) -> CS (methanethiol) + CN(C)C=CO: ΔH -36.3 kJ/mol
  broken: C-O in COC=CN(C)C 193.8, S-H in S (hydrogen sulfide) 380.5
  formed: C-S in CS (methanethiol) 311.1, O-H in CN(C)C=CO 299.5